Geometry of c1nc2cnnnc2[nH]1, C4H3N5, computed (isolated molecules, Å, at the energy minimum)

Rotational constants (GHz): 4.252, 1.761, 1.245

12
c1nc2cnnnc2[nH]1 C4H3N5
C -0.187 -0.882 -1.722
N -1.218 -0.683 -0.942
C -0.677 -0.044 0.156
C -1.180 0.449 1.345
N -0.355 1.029 2.221
N 0.951 1.149 1.985
N 1.514 0.704 0.872
C 0.699 0.130 0.002
N 0.999 -0.416 -1.217
H -0.233 -1.366 -2.683
H -2.222 0.397 1.625
H 1.908 -0.467 -1.642